One bond to hydrogen stretched or pressed: calculated positions (Å) and forces (eV/Å, ±0.009); atoms in the order of the SMILES, hydrogens last

molecule              bond    relaxed length (Å)  length (Å)  force on H, away from its neighbour (eV/Å)  energy above the relaxed shape (eV)
C=C(C)[C@@H](Br)CCOC  C6–H16  1.089               1.003       3.705                                       0.148

# C=C(C)[C@@H](Br)CCOC

atom x y z Fx Fy Fz
C1 -0.176 -0.611 -2.908 0.021 -0.018 -0.021
C2 -0.712 0.120 -1.929 0.014 0.021 0.056
C3 -2.103 0.673 -2.002 -0.013 -0.004 -0.023
C4 0.083 0.374 -0.685 0.068 -0.073 -0.053
Br5 0.547 2.297 -0.606 -0.010 0.004 0.006
C6 -0.630 -0.021 0.597 2.806 -2.010 -0.472
C7 0.254 0.048 1.821 0.063 -0.051 -0.062
O8 1.353 -0.815 1.624 0.007 0.016 0.030
C9 2.265 -0.742 2.695 0.020 -0.040 -0.011
H10 -0.731 -0.834 -3.808 -0.007 0.001 -0.005
H11 0.830 -1.001 -2.831 -0.005 0.006 0.003
H12 -2.747 0.215 -1.251 -0.006 -0.005 0.017
H13 -2.538 0.486 -2.980 0.003 0.006 0.009
H14 -2.101 1.748 -1.819 0.006 0.007 -0.002
H15 1.048 -0.118 -0.743 -0.003 0.011 -0.007
H16 -1.438 0.556 0.740 -2.989 2.129 0.511
H17 -0.970 -1.052 0.468 0.052 -0.035 -0.007
H18 -0.311 -0.260 2.708 -0.009 -0.004 0.017
H19 0.607 1.073 1.982 -0.001 0.011 0.004
H20 1.789 -1.025 3.638 0.006 0.001 -0.003
H21 2.672 0.269 2.796 -0.002 0.011 0.002
H22 3.075 -1.434 2.481 -0.020 0.017 0.008